Calculated heats of reaction (isolated molecules, 298.15 K, machine-learned potential, ±0.8 kcal/mol)

reaction,type,reaction enthalpy (kcal/mol)
CC(C)(C)C(=O)C(=O)OCC1CC1 + [H][H] ⇌ CC(C)(C)C(O)C(=O)OCC1CC1,reverse of the loss of hydrogen from the alcohol,-22.6
CC(O)C(C)(C)C + O=COCC1CC1 ⇌ CC(C)(C)C(O)C(=O)OCC1CC1 + C,reverse of the exchange of groups with methane,-10.3
CC(C)COC(=O)C(O)C(C)(C)C ⇌ CC(C)(C)C(O)C(=O)OCC1CC1 + [H][H],reverse of the opening of the three-membered ring with hydrogen,37.7
CC(C)(C)C(O)C(=O)O + OCC1CC1 ⇌ CC(C)(C)C(O)C(=O)OCC1CC1 + O,reverse of the hydrolysis of the C(=O)-O bond,-5.5
FCCc1cccc(Cc2ccc(Cl)cc2)c1 + Cl ⇌ FCCc1cccc(Cc2ccccc2)c1 + ClCl,reverse of the chlorination of the aromatic ring,29.4
CCc1cccc(Cc2ccccc2)c1 + CF ⇌ FCCc1cccc(Cc2ccccc2)c1 + C,reverse of the exchange of groups with methane,-6.2
FCCc1cccc(C(Cl)c2ccccc2)c1 + Cl ⇌ FCCc1cccc(Cc2ccccc2)c1 + ClCl,reverse of the chlorination of a saturated carbon,27.8
Cc1cccc(CCF)c1 + Cc1ccccc1 ⇌ FCCc1cccc(Cc2ccccc2)c1 + C,reverse of the exchange of groups with methane,-2.7
CN(C)c1ccnc(OC(=O)CCl)n1 + Cl ⇌ CC(=O)Oc1nccc(N(C)C)n1 + ClCl,reverse of the chlorination of a saturated carbon,23.0
CC(=O)Oc1ncc(Cl)c(N(C)C)n1 + Cl ⇌ CC(=O)Oc1nccc(N(C)C)n1 + ClCl,reverse of the chlorination of the aromatic ring,22.7
CC(=O)O + CN(C)c1ccnc(O)n1 ⇌ CC(=O)Oc1nccc(N(C)C)n1 + O,reverse of the hydrolysis of the C(=O)-O bond,7.7
CC(=O)Oc1nc(Cl)cc(N(C)C)n1 + Cl ⇌ CC(=O)Oc1nccc(N(C)C)n1 + ClCl,reverse of the chlorination of the aromatic ring,30.8
CS(=O)(=O)c1cc(C(=O)CC#N)ccc1[N+](=O)[O-] + O ⇌ CS(=O)(=O)c1cccc(C(=O)CC#N)c1 + O[N+](=O)[O-],reverse of the nitration of the aromatic ring with nitric acid,21.0
CS(=O)(=O)c1cccc(C(O)CC#N)c1 ⇌ CS(=O)(=O)c1cccc(C(=O)CC#N)c1 + [H][H],reverse of the hydrogenation of the C=O bond,16.2
CS(=O)(=O)c1cc(C(=O)CC#N)ccc1Cl + Cl ⇌ CS(=O)(=O)c1cccc(C(=O)CC#N)c1 + ClCl,reverse of the chlorination of the aromatic ring,24.9
CCC#N + CS(=O)(=O)c1cccc(C=O)c1 ⇌ CS(=O)(=O)c1cccc(C(=O)CC#N)c1 + C,reverse of the exchange of groups with methane,-5.3
COC(C)(O)CNS(=O)(=O)c1cccc(C(C)(C)C)c1 ⇌ CC(=O)CNS(=O)(=O)c1cccc(C(C)(C)C)c1 + CO,reverse of the addition of methanol to the carbonyl group,9.0
CC(=O)CNS(=O)(=O)c1cccc(C(C)(C)CCl)c1 + Cl ⇌ CC(=O)CNS(=O)(=O)c1cccc(C(C)(C)C)c1 + ClCl,reverse of the chlorination of a saturated carbon,28.4
CC(C)(C)c1cccc(S(=O)(=O)NCC(=O)CCl)c1 + Cl ⇌ CC(=O)CNS(=O)(=O)c1cccc(C(C)(C)C)c1 + ClCl,reverse of the chlorination of a saturated carbon,23.8
CC + CC(=O)CNS(=O)(=O)c1cccc(C(C)C)c1 ⇌ CC(=O)CNS(=O)(=O)c1cccc(C(C)(C)C)c1 + C,reverse of the exchange of groups with methane,-4.2
CS(=O)C1CC(=O)CC(O)C1 ⇌ CS(=O)C1CC=CC(=O)C1 + O,reverse of the addition of water to the C=C bond,7.2
CS(=O)C1CC=CC(O)(C#N)C1 ⇌ CS(=O)C1CC=CC(=O)C1 + C#N,reverse of the addition of hydrogen cyanide to the carbonyl group,8.0
CS(=O)C1CCCC(=O)C1 ⇌ CS(=O)C1CC=CC(=O)C1 + [H][H],reverse of the hydrogenation of the C=C bond,26.0
CS(=O)C1CCC(Cl)C(=O)C1 ⇌ CS(=O)C1CC=CC(=O)C1 + Cl,reverse of the addition of hydrogen chloride to the C=C bond,9.7
CC(=O)Nc1nc(N(C)C)ccc1Cl + Cl ⇌ CC(=O)Nc1cccc(N(C)C)n1 + ClCl,reverse of the chlorination of the aromatic ring,26.0
CC(=O)Nc1cccc(N(C)CCl)n1 + Cl ⇌ CC(=O)Nc1cccc(N(C)C)n1 + ClCl,reverse of the chlorination of a saturated carbon,33.1
CN(C)c1cccc(NC(=O)CCl)n1 + Cl ⇌ CC(=O)Nc1cccc(N(C)C)n1 + ClCl,reverse of the chlorination of a saturated carbon,26.7
CC(=O)Nc1cc([N+](=O)[O-])cc(N(C)C)n1 + O ⇌ CC(=O)Nc1cccc(N(C)C)n1 + O[N+](=O)[O-],reverse of the nitration of the aromatic ring with nitric acid,29.1
COCC(N)c1ccc(N)cc1 + Br ⇌ COCC(Br)c1ccc(N)cc1 + N,reverse of the exchange of bromine for amino,-2.6
COCC(Br)c1ccc(N)c(Cl)c1 + Cl ⇌ COCC(Br)c1ccc(N)cc1 + ClCl,reverse of the chlorination of the aromatic ring,30.4
COCC(Cl)(Br)c1ccc(N)cc1 + Cl ⇌ COCC(Br)c1ccc(N)cc1 + ClCl,reverse of the chlorination of a saturated carbon,24.8
COCC(Br)c1ccc(N)cc1Cl + Cl ⇌ COCC(Br)c1ccc(N)cc1 + ClCl,reverse of the chlorination of the aromatic ring,28.8
CCCC1CC(Cl)CCC1F ⇌ FC1CCC(Cl)CC1C1CC1 + [H][H],reverse of the opening of the three-membered ring with hydrogen,34.9
CC(C)C1CC(Cl)CCC1F ⇌ FC1CCC(Cl)CC1C1CC1 + [H][H],reverse of the opening of the three-membered ring with hydrogen,35.1
FC1CC=CCC1C1CC1 + Cl ⇌ FC1CCC(Cl)CC1C1CC1,reverse of the loss of hydrogen chloride,-17.0
OC1CCC(F)C(C2CC2)C1 + Cl ⇌ FC1CCC(Cl)CC1C1CC1 + O,reverse of the exchange of chlorine for hydroxyl,-6.5
O=[N+]([O-])c1c(Cl)coc1Cl + Cl ⇌ O=[N+]([O-])c1cocc1Cl + ClCl,reverse of the chlorination of the aromatic ring,23.3
O=[N+]([O-])c1coc(Cl)c1Cl + Cl ⇌ O=[N+]([O-])c1cocc1Cl + ClCl,reverse of the chlorination of the aromatic ring,25.1
O=[N+]([O-])c1coc([N+](=O)[O-])c1Cl + O ⇌ O=[N+]([O-])c1cocc1Cl + O[N+](=O)[O-],reverse of the nitration of the aromatic ring with nitric acid,19.0
O=[N+]([O-])c1occ(Cl)c1[N+](=O)[O-] + O ⇌ O=[N+]([O-])c1cocc1Cl + O[N+](=O)[O-],reverse of the nitration of the aromatic ring with nitric acid,15.2
CCC + Cc1ccc2ccc(C(C)(C)C)nc2c1 ⇌ CC(C)c1ccc2ccc(C(C)(C)C)nc2c1 + C,reverse of the exchange of groups with methane,-3.8
CC + CCc1ccc2ccc(C(C)(C)C)nc2c1 ⇌ CC(C)c1ccc2ccc(C(C)(C)C)nc2c1 + C,reverse of the exchange of groups with methane,-3.9
CC(CCl)c1ccc2ccc(C(C)(C)C)nc2c1 + Cl ⇌ CC(C)c1ccc2ccc(C(C)(C)C)nc2c1 + ClCl,reverse of the chlorination of a saturated carbon,28.6
CC(C)c1ccc2cc(Cl)c(C(C)(C)C)nc2c1 + Cl ⇌ CC(C)c1ccc2ccc(C(C)(C)C)nc2c1 + ClCl,reverse of the chlorination of the aromatic ring,25.3